Electron affinities of radicals, computed (gas phase, 298.15 K, machine-learned potential, ±0.5 kcal/mol)

radical	anion	electron affinity (kcal/mol)
C=Cc1cc(SC)ccc1[NH]	C=Cc1cc(SC)ccc1[NH-]	45.1
C=Cc1ccc(C(N)=O)cc1[NH]	C=Cc1ccc(C(N)=O)cc1[NH-]	47.9
C=Cc1ccc(C(C)C)c([S])c1	C=Cc1ccc(C(C)C)c([S-])c1	58.1
C=Cc1ccc(C([NH])=O)cc1N	C=Cc1ccc(C([NH-])=O)cc1N	70.0